Calculated enthalpies of homolysis of NC1CC(B(O)O)CCS1 (gas phase, 298.15 K, ±0.02 eV)

bond  radicals formed            enthalpy of homolysis (eV)
C-N   [NH2] + OB(O)C1C[CH]SCC1   3.554
C-H   N[C]1CC(B(O)O)CCS1 + [H]   3.922
C-H   NC1C[C](B(O)O)CCS1 + [H]   3.933
C-H   NC1CC(B(O)O)C[CH]S1 + [H]  4.055
C-H   NC1CC(B(O)O)[CH]CS1 + [H]  4.185
C-H   NC1[CH]C(B(O)O)CCS1 + [H]  4.232
C-B   NC1C[CH]CCS1 + O[B]O       4.336
N-H   [NH]C1CC(B(O)O)CCS1 + [H]  4.348
O-H   NC1CC(B([O])O)CCS1 + [H]   4.977
B-O   NC1CC([B]O)CCS1 + [OH]     6.494